Calculated bond dissociation enthalpy by substituent (gas phase, 298.15 K, from a machine-learned potential, ±0.5 kcal/mol)

substituent	molecule	product	bond dissociation enthalpy (kcal/mol)
dimethylamino	CC(C)COC(=O)c1cccc(N(C)C)c1	[CH2]C(C)C + CN(C)c1cccc(C([O])=O)c1	89.7
amino	CC(C)COC(=O)c1cccc(N)c1	[CH2]C(C)C + Nc1cccc(C([O])=O)c1	89.9
isopropyl	CC(C)COC(=O)c1cccc(C(C)C)c1	[CH2]C(C)C + CC(C)c1cccc(C([O])=O)c1	90.0
tert-butyl	CC(C)COC(=O)c1cccc(C(C)(C)C)c1	[CH2]C(C)C + CC(C)(C)c1cccc(C([O])=O)c1	90.0
aminomethyl	CC(C)COC(=O)c1cccc(CN)c1	[CH2]C(C)C + NCc1cccc(C([O])=O)c1	90.0
methyl	Cc1cccc(C(=O)OCC(C)C)c1	Cc1cccc(C([O])=O)c1 + [CH2]C(C)C	90.0
ethyl	CCc1cccc(C(=O)OCC(C)C)c1	CCc1cccc(C([O])=O)c1 + [CH2]C(C)C	90.0
cyclopropyl	CC(C)COC(=O)c1cccc(C2CC2)c1	[CH2]C(C)C + [O]C(=O)c1cccc(C2CC2)c1	90.0
H	CC(C)COC(=O)c1ccccc1	[CH2]C(C)C + [O]C(=O)c1ccccc1	90.2
methoxy	COc1cccc(C(=O)OCC(C)C)c1	COc1cccc(C([O])=O)c1 + [CH2]C(C)C	90.2
vinyl	C=Cc1cccc(C(=O)OCC(C)C)c1	C=Cc1cccc(C([O])=O)c1 + [CH2]C(C)C	90.3
methylthio	CSc1cccc(C(=O)OCC(C)C)c1	CSc1cccc(C([O])=O)c1 + [CH2]C(C)C	90.4
hydroxymethyl	CC(C)COC(=O)c1cccc(CO)c1	[CH2]C(C)C + [O]C(=O)c1cccc(CO)c1	90.4
hydroxy	CC(C)COC(=O)c1cccc(O)c1	[CH2]C(C)C + [O]C(=O)c1cccc(O)c1	90.5
acetamido	CC(=O)Nc1cccc(C(=O)OCC(C)C)c1	CC(=O)Nc1cccc(C([O])=O)c1 + [CH2]C(C)C	90.6
acetoxy	CC(=O)Oc1cccc(C(=O)OCC(C)C)c1	CC(=O)Oc1cccc(C([O])=O)c1 + [CH2]C(C)C	90.6
mercapto	CC(C)COC(=O)c1cccc(S)c1	[CH2]C(C)C + [O]C(=O)c1cccc(S)c1	90.6
ethynyl	C#Cc1cccc(C(=O)OCC(C)C)c1	C#Cc1cccc(C([O])=O)c1 + [CH2]C(C)C	90.7
methoxycarbonyl	COC(=O)c1cccc(C(=O)OCC(C)C)c1	COC(=O)c1cccc(C([O])=O)c1 + [CH2]C(C)C	90.8
acetyl	CC(=O)c1cccc(C(=O)OCC(C)C)c1	CC(=O)c1cccc(C([O])=O)c1 + [CH2]C(C)C	90.9
fluoro	CC(C)COC(=O)c1cccc(F)c1	[CH2]C(C)C + [O]C(=O)c1cccc(F)c1	90.9
carboxy	CC(C)COC(=O)c1cccc(C(=O)O)c1	[CH2]C(C)C + [O]C(=O)c1cccc(C(=O)O)c1	91.0
chloro	CC(C)COC(=O)c1cccc(Cl)c1	[CH2]C(C)C + [O]C(=O)c1cccc(Cl)c1	91.0
carbamoyl	CC(C)COC(=O)c1cccc(C(N)=O)c1	[CH2]C(C)C + NC(=O)c1cccc(C([O])=O)c1	91.1
bromo	CC(C)COC(=O)c1cccc(Br)c1	[CH2]C(C)C + [O]C(=O)c1cccc(Br)c1	91.1
formyl	CC(C)COC(=O)c1cccc(C=O)c1	[CH2]C(C)C + [O]C(=O)c1cccc(C=O)c1	91.2
trifluoromethyl	CC(C)COC(=O)c1cccc(C(F)(F)F)c1	[CH2]C(C)C + [O]C(=O)c1cccc(C(F)(F)F)c1	91.6
methylsulfonyl	CC(C)COC(=O)c1cccc(S(C)(=O)=O)c1	[CH2]C(C)C + CS(=O)(=O)c1cccc(C([O])=O)c1	91.9
cyano	CC(C)COC(=O)c1cccc(C#N)c1	[CH2]C(C)C + N#Cc1cccc(C([O])=O)c1	92.0
nitro	CC(C)COC(=O)c1cccc([N+](=O)[O-])c1	[CH2]C(C)C + [O]C(=O)c1cccc([N+](=O)[O-])c1	92.2

substituent	molecule	product	bond dissociation enthalpy (kcal/mol)
isopropyl	C#CCCC(CN)C(C)C	C#CC[CH]C(CN)C(C)C + [H]	99.2
2-hydroxyethyl	C#CCCC(CN)CCO	C#CC[CH]C(CN)CCO + [H]	99.4
H	C#CCCCCN	C#CC[CH]CCN + [H]	99.6
phenoxy	C#CCCC(CN)Oc1ccccc1	C#CC[CH]C(CN)Oc1ccccc1 + [H]	99.9
isopropenyl	C#CCCC(CN)C(=C)C	C#CC[CH]C(CN)C(=C)C + [H]	99.9
chloromethyl	C#CCCC(CN)CCl	C#CC[CH]C(CN)CCl + [H]	100.2
4-cyanophenyl	C#CCCC(CN)c1ccc(C#N)cc1	C#CC[CH]C(CN)c1ccc(C#N)cc1 + [H]	100.5
hydroxy	C#CCCC(O)CN	C#CC[CH]C(O)CN + [H]	101.1
propynyl	C#CCCC(C#CC)CN	C#CC[CH]C(C#CC)CN + [H]	101.3